# Dissociation curves (computed, gas phase, molecules kept rigid in the shapes that they have in contact, zero with the same shapes far apart, machine-learned potential, ±0.1 kcal/mol)

## c1ccsc1 (thiophene) and CSSC (dimethyl disulfide), C···S

distance (Å): energy (kcal/mol)
3.31: -1.6
3.51: -3.3
3.71: -3.7
3.91: -3.5
4.11: -3.1
4.41: -2.4
4.71: -1.8
5.21: -1.1
5.71: -0.6
6.71: -0.3
7.71: -0.1
9.71: 0.0

## c1cc[nH+]cc1 (pyridinium) and c1ccncc1 (pyridine), H···N

1.19: -13.9
1.39: -26.2
1.59: -28.8
1.79: -27.4
1.99: -24.5
2.29: -19.8
2.59: -15.7
3.09: -10.9
3.59: -7.9
4.59: -4.6
5.59: -3.1
7.59: -1.7

## [F-] (fluoride) and CC(C)C (isobutane), F···C

2.67: -11.0
2.87: -14.0
3.07: -14.8
3.27: -14.3
3.47: -13.2
3.77: -11.1
4.07: -8.9
4.57: -6.1
5.07: -4.1
6.07: -2.0
7.07: -1.0
9.07: -0.2